Computed geometry (gas phase, Å, at the energy minimum):

CN(C)[C@](N)(C#N)CCCO, C7H15N3O:

Rotational constants (GHz): 1.575, 0.879, 0.761

26
C7H15N3O
H -1.82 0.40 -1.60
H 1.38 -1.18 -1.14
C 1.27 1.89 -0.91
H 1.63 2.87 -1.23
C -1.82 -1.45 0.06
H -0.25 2.02 -2.40
H 1.30 -1.57 2.37
C 0.29 -1.37 2.01
H 2.01 -2.00 0.28
H 1.90 1.15 -1.41
H 0.49 -2.56 -0.44
H -0.78 2.45 -0.80
H -0.25 -2.32 1.96
H -0.87 1.46 1.20
C -0.80 0.34 -1.24
H 1.27 0.91 0.74
H -2.38 0.90 0.90
N 0.41 -0.75 0.68
C -0.18 1.73 -1.35
N -2.49 -2.38 -0.06
N -1.45 0.62 1.16
O 1.44 1.84 0.49
H -0.29 -0.36 -1.92
H -0.21 -0.70 2.69
C 1.10 -1.67 -0.22
C -0.89 -0.28 0.17

CN(C)[C@](N)(C#N)CCCl, C6H12ClN3:

Rotational constants (GHz): 1.740, 0.750, 0.654

22
C6H12ClN3
C -1.85 1.05 0.52
Cl 2.97 -0.66 1.83
H 0.06 -0.51 1.75
N -0.95 0.78 -0.60
H 2.18 -1.81 -0.05
N 1.86 -0.17 -2.28
C 1.73 -1.58 0.91
C 0.39 0.40 -0.16
H -1.36 1.68 1.24
C 0.42 -0.84 0.77
H -2.73 1.56 0.13
H -0.93 -0.31 -2.39
H -1.82 -1.12 -1.08
H 1.86 1.34 0.91
C 1.18 0.08 -1.38
H -0.30 -1.56 0.38
H -2.20 0.13 1.01
H 1.58 -2.49 1.47
C -1.57 -0.14 -1.53
H 1.01 2.33 -0.10
N 0.95 1.54 0.54
H -2.50 0.30 -1.88

CN(C)[C@](N)(C#N)CN, C5H12N4:

Rotational constants (GHz): 2.128, 1.466, 1.093

21
C5H12N4
H 1.59 1.40 -2.06
C 2.20 0.36 0.16
N 0.98 0.09 -0.58
H -1.74 0.37 -0.95
H 0.20 0.88 2.00
H 2.42 -0.46 0.84
H 3.02 0.46 -0.54
H -3.34 -1.02 -0.07
N 0.46 -2.47 1.60
C -0.13 -0.24 0.30
N -2.44 -1.04 0.39
N -0.47 0.82 1.24
H 0.41 2.11 -0.94
H -1.37 0.61 1.65
H -0.10 0.94 -2.17
H -2.26 -1.99 0.68
H 2.15 1.30 0.74
C 0.24 -1.50 1.01
C 0.69 1.20 -1.48
C -1.40 -0.56 -0.51
H -1.12 -1.26 -1.30

CN(C)[C@](N)(C#N)CS, C5H11N3S:

Rotational constants (GHz): 1.832, 1.062, 0.878

20
C5H11N3S
H 1.24 -0.54 -1.33
C 1.39 -0.43 -0.25
H 2.98 1.28 -0.64
N -1.07 -0.06 0.08
H -1.32 1.02 -1.71
S 3.07 0.15 0.07
H -2.54 -0.21 -1.38
N 0.45 0.48 1.79
H -0.94 -0.70 -1.96
C 0.28 0.44 0.35
C -1.32 -1.39 0.60
H 1.39 0.79 2.01
H 1.34 -1.42 0.21
C 0.39 1.80 -0.25
H -2.39 -1.57 0.59
H -0.21 1.13 2.19
C -1.48 0.02 -1.32
N 0.54 2.86 -0.68
H -0.84 -2.18 -0.00
H -0.96 -1.46 1.62

CN(C)[C@](N)(C#N)CS(C)(=O)=O, C6H13N3O2S:

Rotational constants (GHz): 1.287, 0.609, 0.545

25
C6H13N3O2S
S 1.13 -1.55 1.41
H -0.89 2.55 -0.14
O 0.04 -2.47 1.58
C -0.71 -0.14 -0.28
C -0.26 0.39 -2.62
H 0.70 2.25 -0.90
O 2.46 -2.04 1.19
H -0.63 1.03 -3.41
H -0.55 -0.63 -2.82
H -0.66 2.84 -1.86
H -1.30 -2.05 0.03
H 0.84 0.47 -2.62
C 0.76 -0.48 0.02
C -0.39 2.18 -1.03
H 1.36 0.42 0.16
C 1.17 -0.50 2.83
N -1.39 -1.34 -0.68
H -2.37 -1.14 -0.83
H 1.16 -1.04 -0.82
H 1.96 0.24 2.70
H 1.42 -1.16 3.66
C -1.34 0.47 0.93
N -1.83 0.89 1.89
H 0.20 -0.04 2.98
N -0.85 0.84 -1.36

CN(C)[C@](N)(C#N)Cc1ccc(C#N)cc1, C12H14N4:

Rotational constants (GHz): 1.365, 0.265, 0.245

30
C12H14N4
C 2.82 1.32 -1.29
H 0.03 -1.58 0.75
C 2.04 -0.56 -2.60
C -2.61 -1.59 1.64
H -2.61 0.24 3.57
C 1.94 0.97 -0.28
C 3.77 0.92 -3.52
H -0.56 1.84 -0.33
C -1.75 0.25 2.89
H 0.53 -1.76 -1.70
N -2.21 -0.19 1.58
C 1.11 -0.15 -0.41
H -2.06 1.97 0.31
H -3.40 -1.68 2.38
C -1.27 0.12 0.50
C -1.85 -0.41 -0.76
H -1.37 1.26 2.83
H -1.80 -2.26 1.93
H -3.02 -1.91 0.68
C 2.87 0.56 -2.46
H 3.46 2.18 -1.19
N -2.26 -0.79 -1.77
H 2.08 -1.14 -3.51
H 0.52 -0.13 1.64
N -1.14 1.56 0.45
C 0.14 -0.50 0.69
H 1.91 1.55 0.63
H -0.98 -0.40 3.32
N 4.50 1.21 -4.37
C 1.17 -0.90 -1.58